# Bonds broken and formed (computed, gas phase, 298.15 K, bond dissociation enthalpies in kcal/mol, machine-learned potential, ±0.6 kcal/mol)

COC1CC(SC)CCC1=O + ClCl (chlorine) -> COC1CC(Cl)(SC)CCC1=O + Cl (hydrogen chloride): ΔH -30.8 kcal/mol
  broken: C-H in COC1CC(SC)CCC1=O 92.7, Cl-Cl in ClCl (chlorine) 57.8
  formed: C-Cl in COC1CC(Cl)(SC)CCC1=O 78.3, H-Cl in Cl (hydrogen chloride) 103.0